Conformers of C=CO[C@@H](/C=C/O)c1ccccc1, computed (gas phase, atoms numbered as in the SMILES, hydrogens last, machine-learned potential, ±0.004 eV):

{"conformer": "1", "shape": "C1-C2-O3-C4 4°; C2-O3-C4-C5 162°; O3-C4-C5-C6 125°; C5-C6-O7-H20 1°; O3-C4-C8-C9 147°", "energy_above_the_lowest_ev": 0.000}
{"conformer": "2", "shape": "C1-C2-O3-C4 4°; C2-O3-C4-C5 161°; O3-C4-C5-C6 123°; C5-C6-O7-H20 180°; O3-C4-C8-C9 -34°", "energy_above_the_lowest_ev": 0.043}
{"conformer": "3", "shape": "C1-C2-O3-C4 0°; C2-O3-C4-C5 78°; O3-C4-C5-C6 -125°; C5-C6-O7-H20 0°; O3-C4-C8-C9 150°", "energy_above_the_lowest_ev": 0.053}
{"conformer": "4", "shape": "C1-C2-O3-C4 3°; C2-O3-C4-C5 165°; O3-C4-C5-C6 -117°; C5-C6-O7-H20 -180°; O3-C4-C8-C9 149°", "energy_above_the_lowest_ev": 0.068}
{"conformer": "5", "shape": "C1-C2-O3-C4 -172°; C2-O3-C4-C5 68°; O3-C4-C5-C6 -117°; C5-C6-O7-H20 0°; O3-C4-C8-C9 -32°", "energy_above_the_lowest_ev": 0.070}